**Calculated bond dissociation enthalpy by substituent (gas phase, 298.15 K, from a machine-learned potential, ±2 kJ/mol)**

substituent	molecule	product	bond dissociation enthalpy (kJ/mol)
dimethylamino	CN(C)CC(=O)c1cccc(O)c1	CN(C)C[C]=O + Oc1c[c]ccc1	403
methoxy	COCC(=O)c1cccc(O)c1	COC[C]=O + Oc1c[c]ccc1	407
fluoro	O=C(CF)c1cccc(O)c1	O=[C]CF + Oc1c[c]ccc1	409
amino	NCC(=O)c1cccc(O)c1	NC[C]=O + Oc1c[c]ccc1	410
vinyl	C=CCC(=O)c1cccc(O)c1	C=CC[C]=O + Oc1c[c]ccc1	411
mercapto	O=C(CS)c1cccc(O)c1	O=[C]CS + Oc1c[c]ccc1	411
H	CC(=O)c1cccc(O)c1	C[C]=O + Oc1c[c]ccc1	411
ethyl	CCCC(=O)c1cccc(O)c1	CCC[C]=O + Oc1c[c]ccc1	411
methyl	CCC(=O)c1cccc(O)c1	CC[C]=O + Oc1c[c]ccc1	412
benzyl	O=C(CCc1ccccc1)c1cccc(O)c1	O=[C]CCc1ccccc1 + Oc1c[c]ccc1	412
phenyl	O=C(Cc1ccccc1)c1cccc(O)c1	O=[C]Cc1ccccc1 + Oc1c[c]ccc1	413
ethynyl	C#CCC(=O)c1cccc(O)c1	C#CC[C]=O + Oc1c[c]ccc1	415
formyl	O=CCC(=O)c1cccc(O)c1	O=[C]CC=O + Oc1c[c]ccc1	415
acetyl	CC(=O)CC(=O)c1cccc(O)c1	CC(=O)C[C]=O + Oc1c[c]ccc1	416
methoxycarbonyl	COC(=O)CC(=O)c1cccc(O)c1	COC(=O)C[C]=O + Oc1c[c]ccc1	416
carbamoyl	NC(=O)CC(=O)c1cccc(O)c1	NC(=O)C[C]=O + Oc1c[c]ccc1	417
carboxy	O=C(O)CC(=O)c1cccc(O)c1	O=[C]CC(=O)O + Oc1c[c]ccc1	418
cyano	N#CCC(=O)c1cccc(O)c1	N#CC[C]=O + Oc1c[c]ccc1	419
methylsulfonyl	CS(=O)(=O)CC(=O)c1cccc(O)c1	CS(=O)(=O)C[C]=O + Oc1c[c]ccc1	423
hydroxy	O=C(CO)c1cccc(O)c1	O=[C]CO + Oc1c[c]ccc1	424